# Isomers of C14H17NO5 (calculated, isolated molecules, 298.15 K, ±0.9 kcal/mol)

isomer: enthalpy above the lowest of these (kcal/mol)
CC(=O)Nc1cc(O)ccc1C(=O)O[C@H]1CCCCO1: 0.0
COC(=O)OCc1cccc(C(=O)O[C@H]2CC[C@@H]2N)c1: 26.8
COC(=O)c1cccc(OC(=O)[C@]2(OC)CC[C@@H]2N)c1: 42.1